Computed geometry and vibrations (isolated molecules, Å, at the energy minimum):

O=[N+]([O-])c1ccc(-c2ccco2)cc1, C10H7NO3:

Frequencies (harmonic, cm-1): 34, 57, 62, 118, 174, 255, 271, 319, 414, 442, 494, 506, 535, 603, 638, 670, 701, 727, 753, 769, 822, 846, 865, 876, 885, 900, 922, 986, 998, 1030, 1035, 1064, 1108, 1127, 1136, 1193, 1201, 1258, 1317, 1326, 1345, 1384, 1412, 1450, 1515, 1547, 1581, 1623, 1652, 1655, 3201, 3216, 3236, 3236, 3261, 3272, 3294
Zero-point energy: 96.2 kcal/mol
Entropy at 298.15 K (vibrations below 60 cm^-1 counted as 60): 437.0 J/(mol K)
Rotational constants (GHz): 2.800, 0.314, 0.283

21
O=[N+]([O-])c1ccc(-c2ccco2)cc1
O -1.7832 3.6929 -2.3527
N -2.1610 2.5317 -2.2883
O -3.1422 2.0855 -2.8653
C -1.3811 1.6089 -1.4594
C -0.2574 2.0866 -0.7999
C 0.4760 1.2104 -0.0194
C 0.0922 -0.1303 0.1042
C 0.8723 -1.0392 0.9269
C 1.9876 -0.8804 1.6955
C 2.2737 -2.1584 2.2633
C 1.3148 -2.9967 1.7993
O 0.4530 -2.3353 0.9856
C -1.0468 -0.5798 -0.5717
C -1.7887 0.2886 -1.3579
H 0.0228 3.1224 -0.9055
H 1.3537 1.5697 0.4980
H 2.5374 0.0321 1.8419
H 3.0812 -2.4159 2.9243
H 1.1141 -4.0414 1.9451
H -1.3488 -1.6117 -0.4779
H -2.6695 -0.0399 -1.8861

O=[N+]([O-])c1ccc(S)cc1, C6H5NO2S:

Frequencies (harmonic, cm-1): 58, 91, 159, 191, 270, 311, 321, 414, 475, 529, 539, 637, 690, 740, 756, 840, 857, 866, 942, 980, 991, 1032, 1123, 1127, 1139, 1203, 1318, 1338, 1385, 1436, 1520, 1581, 1634, 1648, 2719, 3194, 3196, 3235, 3236
Zero-point energy: 63.9 kcal/mol
Entropy at 298.15 K (vibrations below 60 cm^-1 counted as 60): 390.9 J/(mol K)
Rotational constants (GHz): 3.947, 0.580, 0.505

15
O=[N+]([O-])c1ccc(S)cc1
O -1.9720 2.7595 -0.0750
N -0.7769 2.5027 -0.0807
O 0.1155 3.3374 -0.1221
C -0.3852 1.0926 -0.0341
C 0.9615 0.7683 -0.0781
C 1.3304 -0.5673 -0.0338
C 0.3560 -1.5630 0.0573
S 0.7492 -3.2737 0.1264
C -0.9957 -1.2101 0.0985
C -1.3720 0.1225 0.0519
H 1.6976 1.5533 -0.1470
H 2.3775 -0.8322 -0.0684
H 2.0754 -3.1269 0.0557
H -1.7521 -1.9793 0.1669
H -2.4091 0.4161 0.0824